Relaxed molecules: calculated positions (Å); atoms in no particular order

atom x y z
C1 1.692 0.514 1.468
H2 -1.186 -0.436 -3.582
H3 -0.886 1.641 0.092
H4 1.887 0.965 -0.672
C5 -0.186 0.822 -0.090
H6 -2.677 -1.114 -2.882
H7 0.484 -0.716 2.845
H8 1.328 2.324 0.289
C9 -0.497 -0.305 0.921
O10 -1.671 0.070 -1.638
N11 0.229 -2.633 -0.035
H12 -1.558 -0.351 1.157
H13 -0.095 0.935 2.620
C14 0.376 0.088 2.121
C15 -0.098 -1.607 0.384
C16 1.269 1.245 0.180
O17 -0.269 0.436 -1.438
H18 2.276 -0.372 1.221
H19 2.297 1.138 2.121
H20 -1.087 -1.767 -2.390
C21 -1.633 -0.876 -2.691

Bonds of each atom but hydrogen, with their lengths:
C1: C14 1.530, C16 1.540, H18 1.090, H19 1.087
C5: H3 1.093, C9 1.546, C16 1.539, O17 1.405
C9: C5 1.546, H12 1.088, C14 1.535, C15 1.464
O10: O17 1.463, C21 1.416
N11: C15 1.155
C14: C1 1.530, H7 1.087, C9 1.535, H13 1.090
C15: C9 1.464, N11 1.155
C16: C1 1.540, H4 1.089, C5 1.539, H8 1.086
O17: C5 1.405, O10 1.463
C21: H2 1.090, H6 1.088, O10 1.416, H20 1.087

Triple bond: N11#C15

SMILES: COO[C@@H]1CCC[C@@H]1C#N

Atoms in the order of the SMILES: C21, O10, O17, C5, C16, C1, C14, C9, C15, N11


atom x y z
H1 -3.379 -1.119 -0.082
C2 0.658 2.639 0.863
H3 3.587 2.709 -0.839
H4 -2.143 -2.118 1.934
C5 1.867 3.121 0.377
C6 0.557 -0.769 -0.701
C7 1.001 0.566 -0.331
H8 0.057 3.253 1.519
P9 -2.356 -3.356 -0.185
C10 1.096 -1.746 -1.486
C11 -2.271 -3.159 1.641
H12 -1.443 -3.747 2.033
H13 2.826 0.455 -1.467
H14 -4.583 -2.420 -0.184
C15 2.312 4.511 0.714
C16 -3.618 -2.071 -0.552
H17 -3.195 -3.540 2.073
H18 2.028 -1.697 -2.018
C19 -0.863 -2.459 -0.658
C20 2.215 1.064 -0.815
F21 3.644 4.613 0.755
F22 1.884 5.402 -0.194
C23 0.176 -2.835 -1.456
F24 1.844 4.915 1.900
H25 -0.710 0.990 0.892
C26 2.646 2.333 -0.465
H27 -3.693 -1.933 -1.630
O28 -0.633 -1.188 -0.190
H29 0.262 -3.782 -1.958
C30 0.228 1.367 0.512

Bonds of each atom but hydrogen, with their lengths:
C2: C5 1.389, H8 1.081, C30 1.388
C5: C2 1.389, C15 1.498, C26 1.392
C6: C7 1.455, C10 1.364, O28 1.361
C7: C6 1.455, C20 1.399, C30 1.396
P9: C11 1.839, C16 1.838, C19 1.805
C10: C6 1.364, H18 1.074, C23 1.426
C11: H4 1.089, P9 1.839, H12 1.089, H17 1.089
C15: C5 1.498, F21 1.337, F22 1.342, F24 1.337
C16: H1 1.088, P9 1.838, H14 1.090, H27 1.089
C19: P9 1.805, C23 1.363, O28 1.374
C20: C7 1.399, H13 1.081, C26 1.385
F21: C15 1.337
F22: C15 1.342
C23: C10 1.426, C19 1.363, H29 1.075
F24: C15 1.337
C26: H3 1.080, C5 1.392, C20 1.385
O28: C6 1.361, C19 1.374
C30: C2 1.388, C7 1.396, H25 1.080

Aromatic bonds: C2:C5, C2:C30, C5:C26, C6:C10, C6:O28, C7:C20, C7:C30, C10:C23, C19:C23, C19:O28, C20:C26

SMILES: CP(C)c1ccc(-c2ccc(C(F)(F)F)cc2)o1

Atoms in the order of the SMILES: C11, P9, C16, C19, C23, C10, C6, C7, C20, C26, C5, C15, F22, F21, F24, C2, C30, O28


atom x y z
C1 -0.162 0.628 -1.586
F2 1.116 3.144 -1.660
H3 0.060 -1.461 -0.873
H4 0.336 -0.082 -3.628
C5 0.279 0.999 0.862
H6 -1.493 -0.186 0.571
C7 0.608 -0.192 -2.590
C8 -0.260 -1.181 1.997
H9 -0.824 -2.991 2.983
C10 0.537 1.242 -0.425
F11 2.044 2.939 0.273
H12 -2.031 -1.683 3.105
H13 0.877 1.495 1.613
H14 -1.387 0.607 2.124
C15 1.594 2.250 -0.779
H16 -1.296 -1.222 -2.072
O17 0.926 -1.390 2.111
C18 -0.796 0.092 1.361
C19 -1.300 -2.168 2.459
H20 -1.840 -2.551 1.592
H21 1.657 -0.349 -2.404
H22 -0.950 1.238 -2.009
C23 -0.363 -0.862 -1.667
F24 2.665 1.682 -1.354

Bonds of each atom but hydrogen, with their lengths:
C1: C7 1.508, C10 1.488, H22 1.083, C23 1.506
F2: C15 1.343
C5: C10 1.335, H13 1.081, C18 1.492
C7: C1 1.508, H4 1.079, H21 1.077, C23 1.498
C8: O17 1.210, C18 1.521, C19 1.506
C10: C1 1.488, C5 1.335, C15 1.503
F11: C15 1.336
C15: F2 1.343, C10 1.503, F11 1.336, F24 1.342
O17: C8 1.210
C18: C5 1.492, H6 1.090, C8 1.521, H14 1.094
C19: C8 1.506, H9 1.086, H12 1.089, H20 1.091
C23: C1 1.506, H3 1.081, C7 1.498, H16 1.079
F24: C15 1.342

Double bonds: C5=C10, C8=O17

SMILES: CC(=O)C/C=C(\C1CC1)C(F)(F)F

Atoms in the order of the SMILES: C19, C8, O17, C18, C5, C10, C1, C23, C7, C15, F11, F24, F2


atom x y z
H1 0.428 0.121 1.300
O2 1.407 0.361 -1.750
C3 0.504 -0.860 0.829
H4 -0.450 -3.507 3.272
C5 0.145 -1.892 1.798
C6 -0.541 1.812 -0.835
H7 -1.612 1.931 -0.740
C8 -0.406 -0.925 -0.394
C9 -0.178 -2.751 2.578
H10 -1.457 -0.809 -0.136
H11 0.041 3.674 -0.058
O12 -0.870 0.097 -2.732
S13 -0.020 0.318 -1.601
H14 1.407 2.546 -0.628
C15 0.352 2.729 -0.481
H16 -0.287 -1.866 -0.933
H17 1.538 -0.985 0.512

Bonds of each atom but hydrogen, with their lengths:
O2: S13 1.435
C3: H1 1.091, C5 1.460, C8 1.526, H17 1.089
C5: C3 1.460, C9 1.204
C6: H7 1.082, S13 1.758, C15 1.328
C8: C3 1.526, H10 1.088, S13 1.775, H16 1.091
C9: H4 1.062, C5 1.204
O12: S13 1.432
S13: O2 1.435, C6 1.758, C8 1.775, O12 1.432
C15: C6 1.328, H11 1.081, H14 1.081

Double bonds: O2=S13, C6=C15, O12=S13
Triple bond: C5#C9

SMILES: C#CCCS(=O)(=O)C=C

Atoms in the order of the SMILES: C9, C5, C3, C8, S13, O2, O12, C6, C15


atom x y z
H1 -1.806 -0.720 -1.377
H2 1.918 1.418 0.141
C3 -0.118 -0.371 -2.669
C4 -1.214 0.125 -1.736
H5 0.554 -1.056 -2.154
H6 0.477 0.462 -3.042
C7 -0.181 -1.115 0.903
H8 -2.431 0.646 0.673
C9 1.562 0.494 0.576
H10 -1.191 -1.463 0.728
C11 0.658 -1.875 1.706
H12 -0.780 1.768 1.908
C13 -1.813 1.469 0.297
Cl14 3.011 -2.383 2.931
H15 -0.094 1.759 -0.916
O16 -1.369 2.291 1.359
H17 -1.901 0.773 -2.285
C18 0.256 0.079 0.321
C19 -0.667 0.908 -0.540
H20 -2.445 2.100 -0.326
C21 2.418 -0.255 1.377
H22 -0.539 -0.892 -3.527
C23 1.956 -1.438 1.935
H24 3.429 0.072 1.568
H25 0.316 -2.798 2.151

Bonds of each atom but hydrogen, with their lengths:
C3: C4 1.522, H5 1.089, H6 1.090, H22 1.089
C4: H1 1.092, C3 1.522, H17 1.092, C19 1.531
C7: H10 1.083, C11 1.388, C18 1.398
C9: H2 1.082, C18 1.394, C21 1.391
C11: C7 1.388, C23 1.389, H25 1.080
C13: H8 1.096, O16 1.414, C19 1.526, H20 1.089
Cl14: C23 1.731
O16: H12 0.960, C13 1.414
C18: C7 1.398, C9 1.394, C19 1.510
C19: C4 1.531, C13 1.526, H15 1.093, C18 1.510
C21: C9 1.391, C23 1.387, H24 1.080
C23: C11 1.389, Cl14 1.731, C21 1.387

Aromatic bonds: C7:C11, C7:C18, C9:C18, C9:C21, C11:C23, C21:C23

SMILES: CC[C@@H](CO)c1ccc(Cl)cc1

Atoms in the order of the SMILES: C3, C4, C19, C13, O16, C18, C9, C21, C23, Cl14, C11, C7


atom x y z
H1 -3.339 -0.066 0.061
C2 0.812 2.175 -1.072
Si3 1.207 0.447 -0.482
H4 -1.277 0.901 1.122
H5 1.414 1.055 1.921
C6 -0.435 -0.478 -0.283
H7 0.163 2.703 -0.370
C8 -3.267 -1.662 1.403
H9 2.984 1.075 1.123
H10 -1.650 -1.758 -1.001
H11 2.512 -1.454 -1.355
H12 1.725 2.764 -1.183
N13 -0.739 -1.327 -1.193
H14 -4.294 -1.955 1.240
H15 2.251 -0.461 1.581
C16 -2.733 -0.621 0.768
H17 3.193 0.083 -1.903
C18 -1.315 -0.175 0.927
C19 2.263 -0.456 -1.714
H20 -2.690 -2.243 2.112
H21 -0.862 -0.658 1.798
H22 1.729 -0.571 -2.656
C23 2.037 0.534 1.193
H24 0.310 2.149 -2.040

Bonds of each atom but hydrogen, with their lengths:
C2: Si3 1.868, H7 1.092, H12 1.092, H24 1.091
Si3: C2 1.868, C6 1.895, C19 1.857, C23 1.871
C6: Si3 1.895, N13 1.281, C18 1.527
C8: H14 1.080, C16 1.331, H20 1.083
N13: C6 1.281, H10 1.026
C16: H1 1.084, C8 1.331, C18 1.495
C18: H4 1.094, C6 1.527, C16 1.495, H21 1.094
C19: Si3 1.857, H11 1.089, H17 1.091, H22 1.089
C23: Si3 1.871, H5 1.091, H9 1.093, H15 1.089

Double bonds: C6=N13, C8=C16

SMILES: C=CCC(=N)[Si](C)(C)C

Atoms in the order of the SMILES: C8, C16, C18, C6, N13, Si3, C19, C23, C2


atom x y z
C1 -1.640 -0.843 0.089
O2 0.419 1.052 1.931
N3 -2.747 -1.158 -0.011
C4 -0.124 0.919 0.869
H5 -0.606 2.710 0.673
H6 -0.196 0.336 -1.841
C7 -0.219 -0.442 0.174
C8 0.376 -0.361 -1.237
O9 1.694 0.114 -1.164
O10 -0.705 1.890 0.172
H11 2.200 -0.524 -0.653
O12 0.525 -1.372 0.908
H13 0.315 -1.358 -1.678
H14 0.707 -0.964 1.765

Bonds of each atom but hydrogen, with their lengths:
C1: N3 1.155, C7 1.479
O2: C4 1.200
N3: C1 1.155
C4: O2 1.200, C7 1.531, O10 1.329
C7: C1 1.479, C4 1.531, C8 1.533, O12 1.399
C8: H6 1.085, C7 1.533, O9 1.403, H13 1.092
O9: C8 1.403, H11 0.961
O10: C4 1.329, H5 0.966
O12: C7 1.399, H14 0.966

Double bond: O2=C4
Triple bond: C1#N3

SMILES: N#C[C@@](O)(CO)C(=O)O

Atoms in the order of the SMILES: N3, C1, C7, O12, C8, O9, C4, O2, O10


atom x y z
C1 0.809 -0.409 0.711
O2 -0.553 1.231 -0.343
Cl3 1.993 2.608 2.348
C4 2.339 1.685 0.784
C5 -0.343 0.049 -0.094
C6 1.892 0.288 1.092
H7 -0.087 -2.660 -0.295
H8 -3.262 -1.196 -1.457
H9 -3.123 0.171 -0.335
H10 -1.735 -2.967 -1.054
H11 -2.424 0.294 -1.932
C12 -2.611 -0.396 -1.112
C13 -1.323 -0.957 -0.594
C14 -1.029 -2.262 -0.639
H15 0.874 2.139 -0.336
H16 0.742 -1.420 1.087
H17 2.584 -0.223 1.750
H18 3.422 1.714 0.722
O19 1.836 2.312 -0.304

Bonds of each atom but hydrogen, with their lengths:
C1: C5 1.478, C6 1.343, H16 1.081
O2: C5 1.226
Cl3: C4 1.849
C4: Cl3 1.849, C6 1.499, H18 1.085, O19 1.353
C5: C1 1.478, O2 1.226, C13 1.491
C6: C1 1.343, C4 1.499, H17 1.083
C12: H8 1.088, H9 1.090, H11 1.088, C13 1.497
C13: C5 1.491, C12 1.497, C14 1.338
C14: H7 1.079, H10 1.081, C13 1.338
O19: C4 1.353, H15 0.978

Double bonds: C1=C6, O2=C5, C13=C14

SMILES: C=C(C)C(=O)/C=C\[C@@H](O)Cl

Atoms in the order of the SMILES: C14, C13, C12, C5, O2, C1, C6, C4, O19, Cl3